# Calculated enthalpies of homolysis (isolated molecules, 298.15 K, some bonds left out, ±2 kJ/mol)

## COC(=O)N1CCOC(CN)C1

| bond | radicals formed | enthalpy of homolysis (kJ/mol) |
| --- | --- | --- |
| C-C | COC(=O)N1C[CH]OCC1 + [CH2]N | 346 |
| C-O | methyl radical ([CH3]) + NCC1CN(C([O])=O)CCO1 | 358 |
| C-N | [CH2]C1CN(C(=O)OC)CCO1 + amino radical ([NH2]) | 365 |
| C-H | COC(=O)N1CCOC([CH]N)C1 + hydrogen atom ([H]) | 384 |
| C-H | COC(=O)N1[CH]C(CN)OCC1 + hydrogen atom ([H]) | 394 |
| C-H | COC(=O)N1[CH]COC(CN)C1 + hydrogen atom ([H]) | 395 |
| C-N | CO[C]=O + NCC1C[N]CCO1 | 404 |
| C-H | COC(=O)N1CCO[C](CN)C1 + hydrogen atom ([H]) | 404 |
| C-H | COC(=O)N1C[CH]OC(CN)C1 + hydrogen atom ([H]) | 408 |
| C-O | methoxy radical (C[O]) + NCC1CN([C]=O)CCO1 | 411 |
| C-H | [CH2]OC(=O)N1CCOC(CN)C1 + hydrogen atom ([H]) | 415 |
| N-H | COC(=O)N1CCOC(C[NH])C1 + hydrogen atom ([H]) | 421 |

## NC1CC(O)OC1=O

| bond | radicals formed | enthalpy of homolysis (kJ/mol) |
| --- | --- | --- |
| C-H | N[C]1CC(O)OC1=O + hydrogen atom ([H]) | 339 |
| C-N | amino radical ([NH2]) + O=C1[CH]CC(O)O1 | 343 |
| C-H | NC1C[C](O)OC1=O + hydrogen atom ([H]) | 410 |
| N-H | [NH]C1CC(O)OC1=O + hydrogen atom ([H]) | 422 |
| C-O | NC1C[CH]OC1=O + hydroxyl radical ([OH]) | 424 |
| C-H | NC1[CH]C(O)OC1=O + hydrogen atom ([H]) | 429 |
| O-H | NC1CC([O])OC1=O + hydrogen atom ([H]) | 449 |

## NCc1cnc(C=O)cn1

| bond | radicals formed | enthalpy of homolysis (kJ/mol) |
| --- | --- | --- |
| C-H | N[CH]c1cnc(C=O)cn1 + hydrogen atom ([H]) | 300 |
| C-N | amino radical ([NH2]) + [CH2]c1cnc(C=O)cn1 | 305 |
| C-H | NCc1cnc([C]=O)cn1 + hydrogen atom ([H]) | 388 |
| C-C | [CH2]N + O=Cc1cn[c]cn1 | 388 |
| C-C | NCc1cn[c]cn1 + formyl radical ([CH]=O) | 388 |
| N-H | [NH]Cc1cnc(C=O)cn1 + hydrogen atom ([H]) | 416 |
| C-H | NCc1[c]nc(C=O)cn1 + hydrogen atom ([H]) | 448 |
| C-H | NCc1cnc(C=O)[c]n1 + hydrogen atom ([H]) | 453 |

## CSCNC(=O)NCNC(C)=O

| bond | radicals formed | enthalpy of homolysis (kJ/mol) |
| --- | --- | --- |
| C-S | C[S] + [CH2]NC(=O)NCNC(C)=O | 286 |
| C-S | methyl radical ([CH3]) + CC(=O)NCNC(=O)NC[S] | 314 |
| C-N | [CH2]SC + CC(=O)NCNC([NH])=O | 359 |
| C-C | CSCNC(=O)NCN[C]=O + methyl radical ([CH3]) | 375 |
| C-N | CSCNC([NH])=O + [CH2]NC(C)=O | 378 |
| C-H | CS[CH]NC(=O)NCNC(C)=O + hydrogen atom ([H]) | 387 |
| C-H | [CH2]SCNC(=O)NCNC(C)=O + hydrogen atom ([H]) | 395 |
| C-H | CSCNC(=O)N[CH]NC(C)=O + hydrogen atom ([H]) | 396 |
| C-N | [CH2]NC(=O)NCSC + CC([NH])=O | 398 |
| C-N | CSC[NH] + CC(=O)NCN[C]=O | 404 |
| C-N | CSCN[C]=O + CC(=O)NC[NH] | 411 |
| C-H | [CH2]C(=O)NCNC(=O)NCSC + hydrogen atom ([H]) | 411 |
| C-N | CSCNC(=O)NC[NH] + acetyl radical (C[C]=O) | 421 |
| N-H | CSC[N]C(=O)NCNC(C)=O + hydrogen atom ([H]) | 432 |
| N-H | CSCNC(=O)[N]CNC(C)=O + hydrogen atom ([H]) | 446 |
| N-H | CSCNC(=O)NC[N]C(C)=O + hydrogen atom ([H]) | 459 |

## N#CC1CCC2CCCCC12

| bond | radicals formed | enthalpy of homolysis (kJ/mol) |
| --- | --- | --- |
| C-H | N#C[C]1CCC2CCCCC12 + hydrogen atom ([H]) | 373 |
| C-H | N#CC1CC[C]2CCCCC21 + hydrogen atom ([H]) | 397 |
| C-H | N#CC1CCC2CCCC[C]12 + hydrogen atom ([H]) | 402 |
| C-H | N#CC1C[CH]C2CCCCC12 + hydrogen atom ([H]) | 409 |
| C-H | N#CC1[CH]CC2CCCCC12 + hydrogen atom ([H]) | 409 |
| C-H | N#CC1CCC2C[CH]CCC12 + hydrogen atom ([H]) | 414 |
| C-H | N#CC1CCC2CC[CH]CC12 + hydrogen atom ([H]) | 415 |
| C-H | N#CC1CCC2[CH]CCCC12 + hydrogen atom ([H]) | 416 |
| C-H | N#CC1CCC2CCC[CH]C12 + hydrogen atom ([H]) | 417 |
| C-C | [C]#N + [CH]1CCC2CCCCC12 | 500 |

## C#CC(Nc1ccc([N+](=O)[O-])cc1)C(=O)O

| bond | radicals formed | enthalpy of homolysis (kJ/mol) |
| --- | --- | --- |
| C-N | C#C[CH]C(=O)O + [NH]c1ccc([N+](=O)[O-])cc1 | 247 |
| C-C | C#C[CH]Nc1ccc([N+](=O)[O-])cc1 + O=[C]O | 293 |
| C-H | C#C[C](Nc1ccc([N+](=O)[O-])cc1)C(=O)O + hydrogen atom ([H]) | 303 |
| N-H | C#CC([N]c1ccc([N+](=O)[O-])cc1)C(=O)O + hydrogen atom ([H]) | 397 |
| C-C | [C]#C + O=C(O)[CH]Nc1ccc([N+](=O)[O-])cc1 | 418 |
| C-N | C#CC([NH])C(=O)O + O=[N+]([O-])c1cc[c]cc1 | 440 |
| C-O | C#CC([C]=O)Nc1ccc([N+](=O)[O-])cc1 + hydroxyl radical ([OH]) | 462 |
| O-H | C#CC(Nc1ccc([N+](=O)[O-])cc1)C([O])=O + hydrogen atom ([H]) | 470 |
| C-H | C#CC(Nc1[c]cc([N+](=O)[O-])cc1)C(=O)O + hydrogen atom ([H]) | 475 |
| C-H | C#CC(Nc1c[c]c([N+](=O)[O-])cc1)C(=O)O + hydrogen atom ([H]) | 483 |
| C-H | [C]#CC(Nc1ccc([N+](=O)[O-])cc1)C(=O)O + hydrogen atom ([H]) | 559 |

## C1CCC2NOCC2C1

| bond | radicals formed | enthalpy of homolysis (kJ/mol) |
| --- | --- | --- |
| N-H | C1CCC2[N]OCC2C1 + hydrogen atom ([H]) | 321 |
| C-H | C1CCC2CON[C]2C1 + hydrogen atom ([H]) | 388 |
| C-H | [CH]1ONC2CCCCC12 + hydrogen atom ([H]) | 390 |
| C-H | C1CCC2NOC[C]2C1 + hydrogen atom ([H]) | 401 |
| C-H | [CH]1CCCC2NOCC12 + hydrogen atom ([H]) | 411 |
| C-H | [CH]1CCCC2CONC12 + hydrogen atom ([H]) | 412 |
| C-H | [CH]1CCC2CONC2C1 + hydrogen atom ([H]) | 412 |
| C-H | [CH]1CCC2NOCC2C1 + hydrogen atom ([H]) | 416 |

## Sc1ccc(-c2cccs2)s1

| bond | radicals formed | enthalpy of homolysis (kJ/mol) |
| --- | --- | --- |
| S-H | [S]c1ccc(-c2cccs2)s1 + hydrogen atom ([H]) | 301 |
| C-S | sulfanyl radical ([SH]) + [c]1ccc(-c2cccs2)s1 | 385 |
| C-H | Sc1c[c]c(-c2cccs2)s1 + hydrogen atom ([H]) | 483 |
| C-H | Sc1ccc(-c2[c]ccs2)s1 + hydrogen atom ([H]) | 484 |
| C-H | Sc1ccc(-c2c[c]cs2)s1 + hydrogen atom ([H]) | 484 |
| C-H | Sc1[c]cc(-c2cccs2)s1 + hydrogen atom ([H]) | 487 |
| C-H | Sc1ccc(-c2cc[c]s2)s1 + hydrogen atom ([H]) | 492 |
| C-C | Sc1cc[c]s1 + [c]1cccs1 | 535 |